## Calculated conformers (gas phase, atoms numbered as in the SMILES, hydrogens last, machine-learned potential, ±0.1 kcal/mol)

### C#C[C@@H]1CC[C@]2(CC3CCCCC3)CCC[C@H]12

conformer: shape | ΔE (kcal/mol)
1: C5-C6-C7-C8 -78°; C6-C7-C8-C9 61°; C7 on C8 equatorial | 0.00
2: C5-C6-C7-C8 82°; C6-C7-C8-C9 176°; C7 on C8 equatorial | 0.81
3: C5-C6-C7-C8 -49°; C6-C7-C8-C9 178°; C7 on C8 equatorial | 2.13
4: C5-C6-C7-C8 154°; C6-C7-C8-C9 60°; C7 on C8 equatorial | 2.59
5: C5-C6-C7-C8 -164°; C6-C7-C8-C9 -179°; C7 on C8 equatorial | 3.98

### CCCOc1cccc(C(=O)O)c1

1: C1-C2-C3-O4 63°; C2-C3-O4-C5 -179°; C3-O4-C5-C6 -180°; C8-C9-C10-O11 -180°; C9-C10-O12-H24 180° | 0.00
2: C1-C2-C3-O4 63°; C2-C3-O4-C5 -179°; C3-O4-C5-C6 180°; C8-C9-C10-O11 -1°; C9-C10-O12-H24 180° | 0.34
3: C1-C2-C3-O4 180°; C2-C3-O4-C5 -180°; C3-O4-C5-C6 180°; C8-C9-C10-O11 0°; C9-C10-O12-H24 -180° | 0.48
4: C1-C2-C3-O4 64°; C2-C3-O4-C5 -179°; C3-O4-C5-C6 0°; C8-C9-C10-O11 -1°; C9-C10-O12-H24 180° | 0.69
5: C1-C2-C3-O4 -63°; C2-C3-O4-C5 179°; C3-O4-C5-C6 0°; C8-C9-C10-O11 -180°; C9-C10-O12-H24 -180° | 0.74

### CC#CC[C@@H](O)[C@@H](O)Cl

1: C3-C4-C5-O6 177°; C4-C5-O6-H16 63°; C4-C5-C7-O8 177°; C5-C7-O8-H18 41°; hydrogen bond O8-H···O6 2.27 Å | 0.00
2: C3-C4-C5-O6 65°; C4-C5-O6-H16 55°; C4-C5-C7-O8 180°; C5-C7-O8-H18 40°; hydrogen bond O8-H···O6 2.20 Å | 1.60
3: C3-C4-C5-O6 60°; C4-C5-O6-H16 -51°; C4-C5-C7-O8 -176°; C5-C7-O8-H18 45°; hydrogen bond O8-H···O6 2.15 Å | 1.61
4: C3-C4-C5-O6 -36°; C4-C5-O6-H16 41°; C4-C5-C7-O8 -178°; C5-C7-O8-H18 42°; hydrogen bond O8-H···O6 2.16 Å | 2.11
5: C3-C4-C5-O6 180°; C4-C5-O6-H16 -74°; C4-C5-C7-O8 -178°; C5-C7-O8-H18 47°; hydrogen bond O8-H···O6 2.19 Å | 2.80

### CC#CC[C@@H](O)[C@H](O)Cl

1: C3-C4-C5-O6 177°; C4-C5-O6-H16 -172°; C4-C5-C7-O8 -65°; C5-C7-O8-H18 -41°; hydrogen bond O8-H···O6 2.22 Å | 0.00
2: C3-C4-C5-O6 55°; C4-C5-O6-H16 -46°; C4-C5-C7-O8 -71°; C5-C7-O8-H18 -44°; hydrogen bond O8-H···O6 2.13 Å | 1.54
3: C3-C4-C5-O6 69°; C4-C5-O6-H16 -169°; C4-C5-C7-O8 -66°; C5-C7-O8-H18 -41°; hydrogen bond O8-H···O6 2.22 Å | 1.64
4: C3-C4-C5-O6 -53°; C4-C5-O6-H16 -173°; C4-C5-C7-O8 -66°; C5-C7-O8-H18 -31°; hydrogen bond O8-H···O6 2.28 Å | 2.91
5: C3-C4-C5-O6 -52°; C4-C5-O6-H16 -174°; C4-C5-C7-O8 -65°; C5-C7-O8-H18 -30°; hydrogen bond O8-H···O6 2.30 Å | 2.92

### C=C(C)C(=O)/C=C/[C@@H](O)C(C)C

1: C1-C2-C4-O5 170°; C2-C4-C6-C7 170°; C6-C7-C8-O9 -1°; C7-C8-O9-H21 -172°; C7-C8-C10-C11 175° | 0.00
2: C1-C2-C4-O5 168°; C2-C4-C6-C7 167°; C6-C7-C8-O9 -12°; C7-C8-O9-H21 -61°; C7-C8-C10-C11 62° | 0.02
3: C1-C2-C4-O5 -169°; C2-C4-C6-C7 -174°; C6-C7-C8-O9 -2°; C7-C8-O9-H21 70°; C7-C8-C10-C11 54° | 0.84
4: C1-C2-C4-O5 170°; C2-C4-C6-C7 171°; C6-C7-C8-O9 127°; C7-C8-O9-H21 -55°; C7-C8-C10-C11 175° | 0.88
5: C1-C2-C4-O5 -148°; C2-C4-C6-C7 31°; C6-C7-C8-O9 -7°; C7-C8-O9-H21 -59°; C7-C8-C10-C11 -63° | 1.17

### Nc1ccc([C@@H]2CC[C@@H]2CCO)cc1

1: H15-N1-C2-C3 155°; C4-C5-C6-C7 -147°; C8-C9-C10-C11 170°; C9-C10-C11-O12 56°; C10-C11-O12-H29 51° | 0.00
2: H15-N1-C2-C3 -156°; C4-C5-C6-C7 27°; C8-C9-C10-C11 180°; C9-C10-C11-O12 -175°; C10-C11-O12-H29 -171° | 0.59
3: H15-N1-C2-C3 -156°; C4-C5-C6-C7 18°; C8-C9-C10-C11 67°; C9-C10-C11-O12 63°; C10-C11-O12-H29 179° | 0.60
4: H15-N1-C2-C3 27°; C4-C5-C6-C7 -14°; C8-C9-C10-C11 76°; C9-C10-C11-O12 65°; C10-C11-O12-H29 -179° | 0.68
5: H15-N1-C2-C3 155°; C4-C5-C6-C7 -12°; C8-C9-C10-C11 76°; C9-C10-C11-O12 178°; C10-C11-O12-H29 58° | 1.04